## Bond dissociation enthalpy by substituent, computed (isolated molecules, 298.15 K, ±2 kJ/mol)

substituent: molecule | product | bond dissociation enthalpy (kJ/mol)
- tert-butyl: Cc1cccc(C(=O)CC(C)(C)C)c1 | Cc1cc[c]c(C(=O)CC(C)(C)C)c1 + [H] | 467.1
- methylthio: CSCC(=O)c1cccc(C)c1 | CSCC(=O)c1[c]ccc(C)c1 + [H] | 467.6
- amino: Cc1cccc(C(=O)CN)c1 | Cc1cc[c]c(C(=O)CN)c1 + [H] | 468.1
- dimethylamino: Cc1cccc(C(=O)CN(C)C)c1 | Cc1cc[c]c(C(=O)CN(C)C)c1 + [H] | 468.8
- benzyl: Cc1cccc(C(=O)CCc2ccccc2)c1 | Cc1cc[c]c(C(=O)CCc2ccccc2)c1 + [H] | 469.2
- hydroxymethyl: Cc1cccc(C(=O)CCO)c1 | Cc1cc[c]c(C(=O)CCO)c1 + [H] | 469.2
- methoxycarbonyl: COC(=O)CC(=O)c1cccc(C)c1 | COC(=O)CC(=O)c1[c]ccc(C)c1 + [H] | 470.2
- acetyl: CC(=O)CC(=O)c1cccc(C)c1 | CC(=O)CC(=O)c1[c]ccc(C)c1 + [H] | 472.9

- methylthio: CSCCc1cccc(NC(C)=O)c1 | [CH2]CSC + CC(=O)Nc1c[c]ccc1 | 429.7
- chloro: CC(=O)Nc1cccc(CCCl)c1 | CC(=O)Nc1c[c]ccc1 + [CH2]CCl | 430.5
- methyl: CCCc1cccc(NC(C)=O)c1 | [CH2]CC + CC(=O)Nc1c[c]ccc1 | 430.7
- ethyl: CCCCc1cccc(NC(C)=O)c1 | [CH2]CCC + CC(=O)Nc1c[c]ccc1 | 430.8
- vinyl: C=CCCc1cccc(NC(C)=O)c1 | [CH2]CC=C + CC(=O)Nc1c[c]ccc1 | 431.8
- carboxy: CC(=O)Nc1cccc(CCC(=O)O)c1 | CC(=O)Nc1c[c]ccc1 + [CH2]CC(=O)O | 433.1
- aminomethyl: CC(=O)Nc1cccc(CCCN)c1 | CC(=O)Nc1c[c]ccc1 + [CH2]CCN | 435.3
- amino: CC(=O)Nc1cccc(CCN)c1 | CC(=O)Nc1c[c]ccc1 + [CH2]CN | 435.5

- chloro: CC(CO)CCl | C[C](CO)CCl + [H] | 401.2
- carbamoyl: CC(CO)CC(N)=O | C[C](CO)CC(N)=O + [H] | 403.9
- nitro: CC(CO)C[N+](=O)[O-] | C[C](CO)C[N+](=O)[O-] + [H] | 404.0
- formyl: CC(CO)CC=O | C[C](CO)CC=O + [H] | 405.3
- methoxycarbonyl: COC(=O)CC(C)CO | COC(=O)C[C](C)CO + [H] | 405.7
- phenyl: CC(CO)Cc1ccccc1 | C[C](CO)Cc1ccccc1 + [H] | 406.0
- acetoxy: CC(=O)OCC(C)CO | C[C](CO)COC(C)=O + [H] | 407.1
- amino: CC(CN)CO | C[C](CN)CO + [H] | 413.7